# Computed proton affinities (gas phase, 298.15 K, machine-learned potential, ±0.6 kcal/mol)

## CCOC12CCCCC1C(C(=O)OB(O)O)CCS2

| ion formed | atom | proton affinity (kcal/mol) |
| --- | --- | --- |
| CCOC12CCCCC1C(C(=O)OB(O)O)CC[SH+]2 | S | 208.0 |
| CCOC12CCCCC1C(C(=[OH+])OB(O)O)CCS2 | O | 207.5 |
| CC[OH+]C12CCCCC1C(C(=O)OB(O)O)CCS2 | O | 207.2 |

## CCOC12CCCCC1CCNCC2

| ion formed | atom | proton affinity (kcal/mol) |
| --- | --- | --- |
| CCOC12CCCCC1CC[NH2+]CC2 | N | 237.5 |

## CCOC1C(Br)C1NO

| ion formed | atom | proton affinity (kcal/mol) |
| --- | --- | --- |
| CCOC1C(Br)C1[NH2+]O | N | 214.8 |
| CC[OH+]C1C(Br)C1NO | O | 199.0 |

## CCOC1C(C)N1C(=O)OC

| ion formed | atom | proton affinity (kcal/mol) |
| --- | --- | --- |
| CCOC1C(C)N1C(=[OH+])OC | O | 210.7 |
| CCOC1C(C)N1C(=O)[OH+]C | O | 191.9 |